Conformers (computed, isolated molecules, atoms numbered as in the SMILES, hydrogens last, machine-learned potential, ±0.1 kcal/mol)

Nc1ccc(CC(=S)OCC2CCC2)cc1:

conformer	shape	relative energy (kcal/mol)
1	H17-N1-C2-C3 -157°; C4-C5-C6-C7 -95°; C5-C6-C7-S8 -103°; C6-C7-O9-C10 -170°; C7-O9-C10-C11 101°	0.00
2	H17-N1-C2-C3 -27°; C4-C5-C6-C7 -74°; C5-C6-C7-S8 106°; C6-C7-O9-C10 166°; C7-O9-C10-C11 -80°	0.60
3	H17-N1-C2-C3 28°; C4-C5-C6-C7 -89°; C5-C6-C7-S8 -110°; C6-C7-O9-C10 -176°; C7-O9-C10-C11 173°	0.61
4	H17-N1-C2-C3 -156°; C4-C5-C6-C7 -84°; C5-C6-C7-S8 101°; C6-C7-O9-C10 170°; C7-O9-C10-C11 -82°	0.63
5	H17-N1-C2-C3 -27°; C4-C5-C6-C7 76°; C5-C6-C7-S8 -104°; C6-C7-O9-C10 -167°; C7-O9-C10-C11 81°	0.65

Nc1ccc(CC(=S)OCCF)cc1:

conformer	shape	relative energy (kcal/mol)
1	H15-N1-C2-C3 -27°; C4-C5-C6-C7 -91°; C5-C6-C7-S8 -105°; C6-C7-O9-C10 -177°; C7-O9-C10-C11 177°	0.00
2	H15-N1-C2-C3 27°; C4-C5-C6-C7 -75°; C5-C6-C7-S8 -91°; C6-C7-O9-C10 -171°; C7-O9-C10-C11 84°	0.07
3	H15-N1-C2-C3 27°; C4-C5-C6-C7 -90°; C5-C6-C7-S8 97°; C6-C7-O9-C10 174°; C7-O9-C10-C11 -180°	0.13
4	H15-N1-C2-C3 26°; C4-C5-C6-C7 -90°; C5-C6-C7-S8 -101°; C6-C7-O9-C10 -176°; C7-O9-C10-C11 -86°	0.40

Nc1ccc(COC(=S)CB(O)O)cc1:

conformer	shape	relative energy (kcal/mol)
1	H16-N1-C2-C3 157°; C4-C5-C6-O7 -95°; C5-C6-O7-C8 -180°; C6-O7-C8-S9 0°; O7-C8-C10-B11 124°	0.00
2	H16-N1-C2-C3 158°; C4-C5-C6-O7 -67°; C5-C6-O7-C8 -86°; C6-O7-C8-S9 -3°; O7-C8-C10-B11 116°	2.95
3	H16-N1-C2-C3 -157°; C4-C5-C6-O7 96°; C5-C6-O7-C8 172°; C6-O7-C8-S9 2°; O7-C8-C10-B11 63°	2.97
4	H16-N1-C2-C3 157°; C4-C5-C6-O7 -93°; C5-C6-O7-C8 -180°; C6-O7-C8-S9 -2°; O7-C8-C10-B11 -80°	6.33

Nc1ccc(COC(=S)CCCO)cc1:

conformer	shape	relative energy (kcal/mol)
1	H16-N1-C2-C3 -26°; C4-C5-C6-O7 -107°; C5-C6-O7-C8 88°; C6-O7-C8-S9 5°; O7-C8-C10-C11 94°	0.00
2	H16-N1-C2-C3 -26°; C4-C5-C6-O7 -105°; C5-C6-O7-C8 -176°; C6-O7-C8-S9 -3°; O7-C8-C10-C11 -92°	0.08
3	H16-N1-C2-C3 -157°; C4-C5-C6-O7 -112°; C5-C6-O7-C8 87°; C6-O7-C8-S9 2°; O7-C8-C10-C11 -79°	0.59
4	H16-N1-C2-C3 157°; C4-C5-C6-O7 -100°; C5-C6-O7-C8 -172°; C6-O7-C8-S9 -5°; O7-C8-C10-C11 -62°	1.04
5	H16-N1-C2-C3 157°; C4-C5-C6-O7 95°; C5-C6-O7-C8 172°; C6-O7-C8-S9 4°; O7-C8-C10-C11 93°	1.42

O=C(O)CC(=S)OCC(F)F:

conformer	shape	relative energy (kcal/mol)
1	O1-C2-O3-H12 0°; O1-C2-C4-C5 0°; C2-C4-C5-S6 -106°; C4-C5-O7-C8 -175°; C5-O7-C8-C9 176°	0.00
2	O1-C2-O3-H12 0°; O1-C2-C4-C5 -4°; C2-C4-C5-S6 100°; C4-C5-O7-C8 172°; C5-O7-C8-C9 -86°	0.22
3	O1-C2-O3-H12 0°; O1-C2-C4-C5 -4°; C2-C4-C5-S6 103°; C4-C5-O7-C8 175°; C5-O7-C8-C9 180°	0.66
4	O1-C2-O3-H12 1°; O1-C2-C4-C5 -152°; C2-C4-C5-S6 -116°; C4-C5-O7-C8 -176°; C5-O7-C8-C9 84°	0.95

O=C(O)CCC(=S)OCBr:

conformer	shape	relative energy (kcal/mol)
1	O1-C2-O3-H11 0°; O1-C2-C4-C5 3°; C2-C4-C5-C6 -178°; C4-C5-C6-S7 -106°; C5-C6-O8-C9 180°	0.00
2	O1-C2-O3-H11 1°; O1-C2-C4-C5 29°; C2-C4-C5-C6 82°; C4-C5-C6-S7 134°; C5-C6-O8-C9 177°	0.13
3	O1-C2-O3-H11 1°; O1-C2-C4-C5 -101°; C2-C4-C5-C6 58°; C4-C5-C6-S7 -119°; C5-C6-O8-C9 -177°	0.64
4	O1-C2-O3-H11 -1°; O1-C2-C4-C5 -2°; C2-C4-C5-C6 60°; C4-C5-C6-S7 -154°; C5-C6-O8-C9 -178°	0.77
5	O1-C2-O3-H11 0°; O1-C2-C4-C5 2°; C2-C4-C5-C6 -178°; C4-C5-C6-S7 -101°; C5-C6-O8-C9 -177°	1.08